Calculated reaction enthalpies from bond strengths (isolated molecules, 298.15 K, bond dissociation enthalpies in kcal/mol, machine-learned potential, ±0.6 kcal/mol)

CS(=O)(=O)CSCc1ccccc1 + Cl → CS(=O)(=O)CSCc1ccc(Cl)cc1 + [H][H]: ΔH 14.8 kcal/mol
  broken: C-H in CS(=O)(=O)CSCc1ccccc1 113.0, Cl-H in Cl 103.0
  formed: C-Cl in CS(=O)(=O)CSCc1ccc(Cl)cc1 97.1, H-H in [H][H] 104.1